Computed acidities (isolated molecules, 298.15 K, from a machine-learned potential, ±0.5 kcal/mol)

CC(=O)NCCC(C)C(N)=O

ion formed	atom	deprotonation enthalpy (kcal/mol)
CC(=O)[N-]CCC(C)C(N)=O	N	346.6
CC(=O)NCCC(C)C([NH-])=O	N	348.5
CC(=O)NCC[C-](C)C(N)=O	C	362.9
[CH2-]C(=O)NCCC(C)C(N)=O	C	363.1

CS(=O)(=O)CC(=O)Nc1cccc(C=O)c1

ion formed	atom	deprotonation enthalpy (kcal/mol)
CS(=O)(=O)CC(=O)[N-]c1cccc(C=O)c1	N	330.3
CS(=O)(=O)[CH-]C(=O)Nc1cccc(C=O)c1	C	331.8
[CH2-]S(=O)(=O)CC(=O)Nc1cccc(C=O)c1	C	348.8

C=CC(CN)C(=O)NCC(C)=O

ion formed	atom	deprotonation enthalpy (kcal/mol)
C=CC(CN)C(=O)[N-]CC(C)=O	N	346.0
C=CC(CN)C(=O)N[CH-]C(C)=O	C	350.6
C=CC(CN)C(=O)NCC([CH2-])=O	C	353.7
C=C[C-](CN)C(=O)NCC(C)=O	C	355.7

COC(=O)Sc1nc2c([nH]1)N(C(=O)CCl)CN2

ion formed	atom	deprotonation enthalpy (kcal/mol)
COC(=O)Sc1nc2c([n-]1)N(C(=O)CCl)CN2	N	322.3
COC(=O)Sc1nc2c([nH]1)N(C(=O)[CH-]Cl)CN2	C	347.9
COC(=O)Sc1nc2c([nH]1)N(C(=O)CCl)C[N-]2	N	349.8

NC(=O)c1cscc1Cl

ion formed	atom	deprotonation enthalpy (kcal/mol)
[NH-]C(=O)c1cscc1Cl	N	354.1

NCc1ccc(C2CC2)nn1

ion formed	atom	deprotonation enthalpy (kcal/mol)
[NH-]Cc1ccc(C2CC2)nn1	N	383.9